## Calculated tautomeric equilibria (gas phase, 298.15 K, from a machine-learned potential, ±0.6 kcal/mol)

tautomer A	tautomer B	ΔH (A to B) (kcal/mol)	ΔG (A to B) (kcal/mol)
C=CC(OC(=O)CF)C1CC1	C=CC(OC(O)=CF)C1CC1	27.5	27.8
C=CC(OC(=O)CF)c1ccc(OC)cc1	C=CC(OC(O)=CF)c1ccc(OC)cc1	25.7	25.9
C=CC(OC(=O)CF)c1ccncc1	C=CC(OC(O)=CF)c1ccncc1	25.8	26.1